**Conformers of CC(=O)[C@H]1CCN(C2CC2)C1 (calculated, isolated molecules, atoms numbered as in the SMILES, hydrogens last, ±0.004 eV)**

conformer: shape, relative energy (eV)
1: C1-C2-C4-C5 171°; C6-N7-C8-C9 -155°, 0.000
2: C1-C2-C4-C5 -165°; C6-N7-C8-C9 86°, 0.022
3: C1-C2-C4-C5 -68°; C6-N7-C8-C9 87°, 0.028
4: C1-C2-C4-C5 57°; C6-N7-C8-C9 156°, 0.029
5: C1-C2-C4-C5 -63°; C6-N7-C8-C9 -155°, 0.061